Conformers of NNc1ccccc1N(N)/C=N\O, calculated (isolated molecules, atoms numbered as in the SMILES, hydrogens last, ±0.1 kcal/mol):

| conformer | shape | ΔE (kcal/mol) |
| --- | --- | --- |
| 1 | H14-N1-N2-C3 35°; N1-N2-C3-C4 21°; C7-C8-N9-N10 102°; C8-N9-N10-H21 76°; C8-N9-C11-N12 -46° | 0.00 |
| 2 | H14-N1-N2-C3 85°; N1-N2-C3-C4 -24°; C7-C8-N9-N10 26°; C8-N9-N10-H21 -105°; C8-N9-C11-N12 -173° | 1.23 |
| 3 | H14-N1-N2-C3 -148°; N1-N2-C3-C4 16°; C7-C8-N9-N10 -122°; C8-N9-N10-H21 -163°; C8-N9-C11-N12 -166°; hydrogen bond N10-H···O13 2.06 Å | 1.39 |
| 4 | H14-N1-N2-C3 38°; N1-N2-C3-C4 17°; C7-C8-N9-N10 99°; C8-N9-N10-H21 49°; C8-N9-C11-N12 18° | 1.53 |